One bond to hydrogen stretched or pressed, calculated positions (Å) and forces (eV/Å, ±0.009). Atoms in the order of the SMILES, hydrogens last

molecule	bond	relaxed length (Å)	length (Å)	force on H, away from its neighbour (eV/Å)	energy above the relaxed shape (eV)
COCC=C=CC[Si](C)(C)C	C1–H14	1.095	1.424	-4.235	0.953
C/N=C(\CCC#N)OC(F)(F)F	C1–H13	1.090	1.200	-2.599	0.157

## COCC=C=CC[Si](C)(C)C

29
positions, forces
C -0.086 -2.873 1.911 -2.879 1.301 -0.504
O 0.233 -2.396 3.199 -0.356 -0.151 -0.614
C 0.310 -0.984 3.242 0.049 0.164 0.023
C 1.534 -0.452 2.545 0.011 -0.016 0.000
C 1.485 0.355 1.515 -0.014 -0.015 0.009
C 1.419 1.155 0.480 0.010 0.025 -0.020
C 1.333 0.702 -0.951 0.015 -0.010 0.003
Si -0.403 0.892 -1.661 -0.023 -0.014 -0.001
C -1.554 -0.255 -0.744 0.002 0.000 -0.010
C -0.968 2.659 -1.450 0.022 0.015 -0.004
C -0.363 0.446 -3.475 0.022 0.003 -0.004
H 0.674 -2.596 1.177 -0.288 0.217 -0.093
H -0.143 -3.956 1.978 -0.281 0.096 -0.030
H -1.343 -2.361 1.479 3.749 -1.538 1.231
H -0.588 -0.538 2.801 0.002 -0.074 0.004
H 0.344 -0.726 4.299 0.013 -0.022 0.011
H 2.494 -0.773 2.934 -0.004 0.000 0.000
H 1.395 2.224 0.666 -0.003 -0.007 0.000
H 1.631 -0.346 -1.029 -0.007 0.007 0.000
H 2.032 1.281 -1.562 -0.006 0.004 0.001
H -2.577 -0.163 -1.113 -0.006 0.007 -0.003
H -1.249 -1.297 -0.863 -0.005 0.020 0.012
H -1.560 -0.030 0.323 0.004 -0.010 -0.019
H -1.010 2.937 -0.396 -0.003 0.001 -0.003
H -1.966 2.800 -1.869 -0.008 0.001 -0.001
H -0.296 3.355 -1.956 -0.005 -0.005 0.006
H -0.014 -0.577 -3.623 -0.005 0.004 0.004
H 0.302 1.109 -4.030 -0.004 -0.003 0.001
H -1.357 0.524 -3.919 -0.004 0.000 0.000

## C/N=C(\CCC#N)OC(F)(F)F

19
positions, forces
C 1.388 -1.754 0.398 1.159 1.610 1.049
N 0.414 -1.207 -0.523 0.167 -0.060 0.140
C 0.165 0.016 -0.564 -0.027 0.098 -0.016
C 0.703 1.186 0.209 0.016 0.014 -0.008
C -0.271 1.613 1.316 0.008 0.001 -0.018
C -0.405 0.573 2.335 0.001 -0.068 0.079
N -0.473 -0.270 3.124 -0.002 0.055 -0.058
O -0.808 0.511 -1.432 -0.005 -0.002 -0.011
C -1.534 -0.351 -2.197 -0.024 -0.019 0.013
F -2.382 0.397 -2.890 0.009 -0.002 0.007
F -2.237 -1.207 -1.472 0.010 0.012 -0.005
F -0.788 -1.029 -3.053 0.006 0.005 -0.008
H 2.031 -0.939 0.999 -1.357 -1.824 -1.262
H 2.062 -2.398 -0.163 0.049 0.089 0.043
H 0.860 -2.372 1.122 0.038 0.083 0.067
H 1.670 0.941 0.637 -0.029 0.014 -0.012
H 0.833 2.019 -0.479 -0.007 -0.011 0.000
H -1.252 1.820 0.892 -0.011 0.010 0.002
H 0.085 2.524 1.796 -0.001 -0.003 -0.004